## Isomers (computed, isolated molecules, 298.15 K, ±0.8 kJ/mol)

### C7H13F2P

isomer	enthalpy above the lowest of these (kJ/mol)
CP(C)[C@@H]1CC[C@H]1C(F)F	0
CP(C)[C@@H]1CC[C@@H]1C(F)F	5

### C4H9ClO3S

isomer	enthalpy above the lowest of these (kJ/mol)
CO[C@@](O)(CCl)[S@](C)=O	0
CO[C@@](O)(CCl)[S@@](C)=O	2

### C8H14N2O

isomer	enthalpy above the lowest of these (kJ/mol)
NC/C=N/C(=O)CC1CCC1	0
NC/C=N\C(=O)CC1CCC1	10